Proton affinities (computed, isolated molecules, 298.15 K, ±2 kJ/mol):

COS(=O)(=O)c1cccc(Oc2ccccc2)c1

ion formed: atom, proton affinity (kJ/mol)
COS(=O)(=[OH+])c1cccc(Oc2ccccc2)c1: O, 822.4
C[OH+]S(=O)(=O)c1cccc(Oc2ccccc2)c1: O, 774.2
COS(=O)(=O)c1cccc([OH+]c2ccccc2)c1: O, 757.9

CSCC(=O)CN[N+](=O)[O-]

C[SH+]CC(=O)CN[N+](=O)[O-]: S, 829.4
CSCC(=[OH+])CN[N+](=O)[O-]: O, 827.0
CSCC(=O)C[NH2+][N+](=O)[O-]: N, 798.4

CC(C)(C)C=CC(C#N)C=O

CC(C)(C)C=CC(C#[NH+])C=O: N, 797.1
CC(C)(C)C=CC(C#N)C=[OH+]: O, 764.2

NCC(=O)C1CCCC1

[NH3+]CC(=O)C1CCCC1: N, 923.9
NCC(=[OH+])C1CCCC1: O, 897.3

N#Cc1nc(CN)cs1

N#Cc1nc(C[NH3+])cs1: N, 901.7
N#Cc1[nH+]c(CN)cs1: N, 889.2
[NH+]#Cc1nc(CN)cs1: N, 799.9